One bond to hydrogen stretched or pressed, calculated positions (Å) and forces (meV/Å, ±9). Atoms in the order of the SMILES, hydrogens last

molecule                                          bond    relaxed length (Å)  length (Å)  force on H, away from its neighbour (meV/Å)  energy above the relaxed shape (meV)
C=C[C@@H](CC#N)O/C=C/C(C)C                        C1–H14  1.080               1.188       -2811                                        167
CS(=O)(=O)[C@@H]1C(=O)OC[C@H]1S                   C9–H17  1.091               0.960       6328                                         363
O=[N+]([O-])c1ccc([C@@H]2C[C@H]3CCC[C@@H]2C3)cc1  C5–H18  1.079               1.295       -4313                                        569
CC(=O)/C(CO)=N\O                                  C1–H11  1.091               1.004       3723                                         150

**C=C[C@@H](CC#N)O/C=C/C(C)C**

atom x y z Fx Fy Fz
C1 -1.209 -0.995 2.288 -2031 733 1439
C2 -1.399 -1.370 1.025 -127 41 93
C3 -0.305 -1.881 0.138 31 18 -3
C4 -0.335 -3.408 0.031 34 -21 -8
C5 -0.035 -4.040 1.313 -19 21 -33
N6 0.218 -4.518 2.334 15 -17 31
O7 -0.467 -1.445 -1.203 2 -17 18
C8 -0.170 -0.140 -1.473 14 30 35
C9 0.264 0.801 -0.635 -2 -7 -31
C10 0.571 2.197 -1.094 -31 -5 -3
C11 -0.324 3.206 -0.376 5 1 -4
C12 2.042 2.530 -0.860 31 1 -2
H13 -0.223 -0.998 2.733 -36 26 79
H14 -2.118 -0.658 2.974 2156 -799 -1617
H15 -2.389 -1.371 0.585 5 -1 -5
H16 0.673 -1.566 0.517 -1 -10 -4
H17 0.401 -3.727 -0.706 -15 11 12
H18 -1.317 -3.731 -0.311 -14 -3 0
H19 -0.328 0.061 -2.524 -4 4 -21
H20 0.396 0.597 0.420 1 0 13
H21 0.368 2.256 -2.167 6 -2 10
H22 -0.158 3.158 0.702 -2 2 -5
H23 -0.105 4.223 -0.704 -5 -8 4
H24 -1.377 2.999 -0.563 7 3 -1
H25 2.692 1.840 -1.396 -8 9 9
H26 2.282 2.462 0.204 -3 2 -16
H27 2.269 3.545 -1.189 -6 -12 8

**CS(=O)(=O)[C@@H]1C(=O)OC[C@H]1S**

atom x y z Fx Fy Fz
C1 -2.455 0.942 -0.670 35 -7 -6
S2 -1.090 0.975 0.439 21 43 -44
O3 -1.469 0.355 1.671 -14 -28 44
O4 -0.528 2.296 0.450 -9 -11 0
C5 0.143 -0.071 -0.329 8 -5 1
C6 -0.274 -1.535 -0.410 -4 -32 15
O7 -1.316 -1.975 -0.793 -1 0 -8
O8 0.746 -2.309 0.007 -127 -27 -16
C9 1.910 -1.519 0.294 -3628 281 4840
C10 1.402 -0.097 0.532 -49 25 81
S11 2.679 1.103 0.104 20 -5 -9
H12 -3.224 1.546 -0.196 -20 12 9
H13 -2.774 -0.088 -0.791 -9 -10 -1
H14 -2.150 1.386 -1.613 -1 0 1
H15 0.339 0.316 -1.330 -1 2 -1
H16 2.396 -1.947 1.164 -61 25 94
H17 2.500 -1.560 -0.462 3856 -289 -5009
H18 1.125 0.015 1.579 -9 16 6
H19 1.960 2.175 0.458 -6 8 1

**O=[N+]([O-])c1ccc([C@@H]2C[C@H]3CCC[C@@H]2C3)cc1**

atom x y z Fx Fy Fz
O1 1.651 -4.319 3.767 -14 -14 75
N2 0.853 -3.433 4.035 54 -72 12
O3 0.337 -3.271 5.131 -14 17 2
C4 0.490 -2.497 2.967 138 -164 -21
C5 1.062 -2.652 1.713 2531 -2839 -710
C6 0.707 -1.766 0.706 122 -127 -54
C7 -0.203 -0.730 0.938 -23 -21 65
C8 -0.571 0.276 -0.120 17 15 -16
C9 -0.860 -0.325 -1.524 -30 -17 -8
C10 0.042 0.441 -2.507 12 18 -2
C11 -0.603 1.747 -2.979 -13 -14 13
C12 -1.079 2.598 -1.800 -24 14 -30
C13 -0.030 2.686 -0.691 -17 -13 42
C14 0.564 1.310 -0.373 13 -2 -30
C15 1.251 0.773 -1.631 -2 -13 26
C16 -0.756 -0.612 2.216 4 -7 24
C17 -0.419 -1.488 3.239 7 29 -88
H18 1.904 -3.614 1.509 -2813 3190 720
H19 1.147 -1.894 -0.272 -5 11 -19
H20 -1.451 0.807 0.246 -5 1 10
H21 -0.611 -1.386 -1.539 -5 10 1
H22 -1.917 -0.242 -1.783 19 -2 1
H23 0.305 -0.171 -3.369 -1 -9 0
H24 -1.443 1.533 -3.642 10 6 4
H25 0.133 2.305 -3.565 5 1 -11
H26 -1.353 3.597 -2.141 10 -12 5
H27 -1.994 2.158 -1.394 3 -1 -2
H28 -0.477 3.120 0.207 6 -7 -15
H29 0.780 3.351 -0.998 16 11 -2
H30 1.237 1.379 0.482 -3 7 6
H31 1.920 1.506 -2.086 1 2 0
H32 1.835 -0.123 -1.411 -7 11 -5
H33 -1.467 0.180 2.412 0 1 1
H34 -0.847 -1.403 4.225 7 -10 6

**CC(=O)/C(CO)=N\O**

atom x y z Fx Fy Fz
C1 0.006 1.754 0.603 1254 -1545 2875
C2 -0.633 0.407 0.763 63 -9 63
O3 -1.423 0.184 1.674 -18 -19 3
C4 -0.302 -0.651 -0.225 -23 21 6
C5 0.726 -0.405 -1.292 15 -6 -3
O6 2.035 -0.298 -0.744 -16 20 -14
N7 -0.812 -1.843 -0.233 9 -20 -7
O8 -1.714 -2.173 0.717 -7 12 10
H9 -0.234 2.365 1.467 27 -30 57
H10 1.082 1.653 0.482 14 -38 73
H11 -0.353 2.194 -0.225 -1321 1638 -3071
H12 0.546 0.538 -1.804 -3 -6 1
H13 0.658 -1.214 -2.018 -2 13 0
H14 2.275 -1.159 -0.397 9 -21 10
H15 -1.826 -1.389 1.304 0 -12 -7